Distorted molecules: computed forces (eV/Å, ±0.009) and positions (Å); atoms in the order of the SMILES, hydrogens last

CO[C@](O)(CC1CCC1)[S@@](C)=O

Energy above the relaxed shape: 0.407 eV

28
forces, positions
C -0.793 -0.893 -0.048 -1.526 -2.652 -0.757
O 0.118 0.890 0.182 -0.483 -1.722 -0.849
C 0.146 -1.123 0.576 -0.197 -0.989 0.311
O 1.028 0.235 -1.225 -1.290 -0.501 1.021
C -1.245 0.980 -1.998 0.814 0.050 -0.044
C 0.395 -1.231 1.121 0.247 1.051 -1.119
C -0.642 -0.505 -1.913 -0.851 2.028 -0.666
C 0.659 1.407 1.925 -0.211 3.079 -1.596
C 1.153 0.217 -0.509 1.100 2.273 -1.491
S -0.235 1.369 -0.320 0.583 -2.341 1.541
C 0.234 -2.104 0.309 1.487 -1.159 2.599
O -0.187 -0.139 0.281 -0.642 -2.703 2.320
H -0.087 0.370 -0.147 -1.265 -3.509 -0.111
H 0.368 -0.143 -0.112 -2.456 -2.193 -0.386
H 0.096 0.258 0.341 -1.697 -3.041 -1.770
H -0.356 -0.726 0.673 -1.490 -1.185 1.667
H 0.558 -0.464 -0.113 1.692 -0.399 -0.463
H 0.407 0.638 1.279 1.063 0.631 0.792
H 0.033 0.479 0.092 -0.055 0.444 -1.983
H 0.154 0.262 1.157 -0.791 2.282 0.355
H -0.178 -0.004 0.244 -1.863 1.732 -0.925
H -0.394 0.032 -0.779 -0.609 3.064 -2.580
H -0.091 -1.032 -0.712 -0.178 4.129 -1.179
H -0.600 -0.405 -0.928 1.728 2.625 -0.621
H -0.329 0.072 0.927 1.719 2.204 -2.423
H -0.138 0.679 -0.342 1.767 -1.819 3.450
H 0.110 0.389 -0.029 2.386 -0.871 2.074
H -0.185 0.491 0.070 0.823 -0.378 2.907

C[S@](=O)C/C=C\S

Energy above the relaxed shape: 0.766 eV

15
forces, positions
C -2.646 0.024 2.384 0.161 2.019 -0.284
S 1.271 0.315 -0.041 1.067 0.959 0.748
O 0.213 -0.491 0.151 2.036 0.336 -0.188
C 1.551 -1.248 0.210 -0.198 -0.222 1.163
C -1.413 0.619 1.058 -0.965 -0.702 0.014
C 2.984 -1.577 -0.272 -0.749 -1.723 -0.764
S -3.489 -3.126 -1.017 0.815 -2.654 -0.757
H -0.412 -1.075 -1.366 -0.277 1.577 -1.119
H 1.986 2.221 -0.932 0.781 2.780 -0.533
H 0.236 -0.135 -0.240 -0.647 2.461 0.332
H -0.332 -0.149 0.255 -0.776 0.278 1.926
H -0.961 0.863 -0.192 0.449 -1.057 1.589
H -0.729 0.764 -0.056 -1.946 -0.314 -0.102
H -0.777 -0.441 -0.804 -1.448 -2.030 -1.481
H 2.515 3.436 0.862 1.526 -1.693 -0.509

CO[C@H](O)/C=C\C(=O)C(N)=O

Energy above the relaxed shape: 1.363 eV

20
forces, positions
C -0.004 -0.021 -0.001 -3.550 0.263 0.796
O -0.010 0.001 0.005 -2.491 1.077 0.321
C 0.012 0.022 0.008 -1.257 0.451 0.409
O -0.033 0.011 0.004 -0.934 0.263 1.769
C -0.046 0.057 -0.021 -0.276 1.362 -0.277
C -0.084 -0.021 0.082 0.978 1.042 -0.628
C -0.637 0.964 -0.011 1.582 -0.264 -0.363
O -0.133 0.091 0.054 1.121 -1.118 0.381
C -3.248 3.823 0.410 2.910 -0.544 -1.083
N 10.448 -2.704 -5.564 3.209 -1.721 -0.759
O 0.561 -0.433 -0.169 3.438 0.294 -1.788
H 0.003 0.014 0.011 -3.584 -0.681 0.245
H 0.014 0.003 0.000 -4.469 0.814 0.623
H -0.007 0.003 -0.010 -3.436 0.056 1.859
H 0.002 -0.006 0.003 -1.290 -0.526 -0.092
H 0.031 -0.022 -0.017 -0.209 -0.371 1.776
H -0.010 -0.010 0.002 -0.656 2.351 -0.502
H 0.006 -0.006 -0.002 1.602 1.749 -1.153
H -2.842 -2.991 3.396 2.882 -2.380 -0.212
H -4.022 1.226 1.822 4.259 -2.058 -1.241

C#CCC[C@H](C#N)CC#N

Energy above the relaxed shape: 7.111 eV

18
forces, positions
C -23.880 8.387 10.982 -1.495 2.361 1.298
C 28.491 -7.886 -13.329 -0.593 2.051 0.898
C -7.558 -8.343 9.951 0.862 1.694 0.174
C 9.604 -4.527 2.258 0.460 0.456 -0.593
C 1.017 2.846 4.612 0.022 -0.856 0.152
C -16.987 5.827 -17.363 0.974 -1.277 1.392
N 15.693 -4.668 14.505 1.728 -1.491 2.064
C 3.816 -0.211 -2.725 -0.260 -2.012 -0.687
C -3.410 0.894 -3.927 -1.149 -1.602 -1.713
N 2.256 -0.733 2.383 -1.936 -1.304 -2.553
H -1.336 0.232 0.512 -2.291 2.814 1.764
H -0.580 0.578 -2.010 1.447 1.381 1.142
H 4.063 6.841 -4.868 1.344 2.316 -0.300
H -4.498 1.212 -4.810 -0.178 0.712 -1.253
H -3.070 1.607 1.098 1.563 0.001 -1.182
H -0.709 -0.950 0.363 -0.840 -0.404 0.640
H -2.744 0.130 1.275 0.820 -2.267 -1.228
H -0.167 -1.236 1.092 -0.685 -2.858 -0.243

C=C(C#N)/C=C/F

Energy above the relaxed shape: 0.473 eV

11
forces, positions
C 0.314 3.071 -1.467 1.307 1.273 -0.403
C 0.725 -0.669 0.362 0.178 0.587 -0.172
C 4.393 -2.326 -0.369 -1.110 1.268 -0.064
N -3.668 1.561 0.449 -2.155 1.654 0.103
C -1.889 0.060 0.013 0.293 -0.862 0.086
C -2.106 1.578 0.411 -0.754 -1.624 0.388
F 0.483 -0.909 0.013 -0.679 -2.907 0.648
H 0.359 -2.363 0.593 1.204 2.420 -0.627
H -1.132 0.114 0.540 2.315 0.843 -0.600
H 1.418 0.102 -0.236 1.188 -1.413 0.034
H 1.103 -0.220 -0.309 -1.801 -1.255 0.535

O=C(Br)C(=O)c1ccc(C(F)(F)F)cc1

Energy above the relaxed shape: 0.389 eV

19
forces, positions
O -0.016 0.012 -0.024 -2.177 -2.070 -2.390
C 0.023 -0.029 0.018 -1.829 -2.650 -1.419
Br -0.006 -0.002 0.004 -2.888 -4.030 -0.579
C -0.079 -0.020 -0.036 -0.474 -2.448 -0.722
O 0.011 0.039 0.010 0.243 -3.408 -0.584
C -0.215 -0.358 -0.162 -0.117 -1.071 -0.305
C -0.011 -0.023 -0.014 -1.012 -0.007 -0.415
C -0.371 0.315 -0.062 -0.639 1.257 0.022
C -2.083 1.124 -0.551 0.626 1.451 0.562
C 0.225 -0.051 0.087 1.042 2.828 0.995
F -0.022 -0.031 -0.001 1.605 3.504 -0.014
F 0.006 -0.072 -0.037 0.001 3.550 1.418
F -0.024 -0.005 -0.023 1.934 2.788 1.987
C 6.224 1.194 2.729 1.428 0.377 0.629
C -1.396 -1.864 -0.972 1.152 -0.868 0.242
H 0.018 0.009 0.007 -1.994 -0.155 -0.840
H -0.044 -0.028 -0.025 -1.330 2.084 -0.053
H -2.315 -0.379 -1.015 2.503 0.559 1.099
H 0.074 0.171 0.065 1.827 -1.708 0.324

N[C@](O)(CCl)CCF

Energy above the relaxed shape: 3.653 eV

17
forces, positions
N 0.200 -0.695 9.073 0.946 0.662 -1.225
C -2.086 2.332 -1.779 -0.073 0.388 -0.185
O -0.192 2.370 -1.070 -1.354 -0.114 -0.776
C -1.634 -3.378 3.447 -0.423 1.746 0.514
Cl 0.086 1.037 -1.026 -1.062 2.988 -0.459
C 1.386 -2.508 -6.614 0.231 -0.630 0.868
C 12.289 0.076 7.945 0.268 -2.063 0.153
F -2.976 1.121 1.699 1.472 -2.280 -0.788
H -2.421 5.079 -4.585 0.634 1.300 -1.772
H 1.533 -5.375 -3.220 1.116 -0.133 -1.627
H 1.398 -2.183 1.466 -1.796 0.674 -1.287
H 2.379 0.563 -1.774 -1.338 1.478 1.287
H -0.195 0.874 -0.412 0.450 1.956 1.141
H 3.753 0.709 1.657 1.139 -0.451 1.233
H -3.413 -0.208 3.200 -0.443 -0.598 1.583
H -1.137 2.446 -2.518 0.559 -2.928 1.031
H -8.970 -2.260 -5.489 -0.528 -2.219 -0.244

CC(C)(C)[C@H]1COC(=O)[C@H]1C(=O)O

Energy above the relaxed shape: 10.582 eV

27
forces, positions
C -5.123 1.741 3.879 0.819 0.185 -2.177
C -1.984 -0.199 -2.422 0.729 0.665 -0.520
C -1.546 -1.754 2.280 2.091 1.314 -0.275
C 0.652 0.331 0.486 -0.483 1.728 -0.418
C -1.296 4.348 -6.990 0.506 -0.685 0.419
C 3.764 15.166 -0.871 0.519 -0.494 1.797
O -5.206 -14.443 7.564 0.098 -1.405 2.395
C 17.505 39.504 -9.955 -0.706 -2.388 1.506
O -17.486 -37.891 9.051 -1.112 -3.238 1.676
C 4.409 -3.832 1.744 -0.746 -1.460 0.021
C -6.827 3.385 -5.879 -1.995 -0.925 -0.117
O 4.332 -0.977 6.575 -2.772 -0.816 -1.281
O -3.183 1.057 -0.357 -2.370 -0.333 1.000
H 2.228 0.544 -0.106 -0.264 -0.211 -2.388
H 0.275 0.006 -0.685 0.970 1.144 -2.636
H 1.979 -1.799 -0.645 1.557 -0.514 -2.245
H 0.644 -0.605 0.396 2.827 0.543 -0.359
H 0.591 0.131 0.425 2.039 1.709 0.730
H -0.074 1.782 -1.753 2.446 2.060 -0.891
H -0.398 -0.950 -0.536 -0.514 2.139 0.627
H 2.932 0.988 0.479 -1.582 1.380 -0.765
H -1.072 -1.082 -0.510 -0.052 2.669 -0.879
H 1.898 -2.343 -0.230 1.345 -1.104 0.001
H -1.835 -0.940 -0.627 1.582 -0.078 2.153
H 2.451 -1.188 -1.537 -0.323 0.476 2.169
H 0.534 -0.238 -0.312 -0.614 -2.184 -0.761
H 1.833 -0.742 0.539 -3.280 0.076 0.785